Tautomers (computed, gas phase, 298.15 K, machine-learned potential, ±0.02 eV):

{"tautomer_a": "CC(O)=C1COC(S(C)(=O)=O)C1", "tautomer_b": "CC(=O)C1COC(S(C)(=O)=O)C1", "delta_h_a_to_b_ev": -0.483, "delta_g_a_to_b_ev": -0.474}
{"tautomer_a": "C=C(O)C1COC(S(C)(=O)=O)C1", "tautomer_b": "CC(=O)C1COC(S(C)(=O)=O)C1", "delta_h_a_to_b_ev": -0.404, "delta_g_a_to_b_ev": -0.463}
{"tautomer_a": "C=C(O)NC1CC(C(C)(C)C)CO1", "tautomer_b": "CC(=O)NC1CC(C(C)(C)C)CO1", "delta_h_a_to_b_ev": -1.007, "delta_g_a_to_b_ev": -1.085}
{"tautomer_a": "CC(O)=NC1CC(C(C)(C)C)CO1", "tautomer_b": "CC(=O)NC1CC(C(C)(C)C)CO1", "delta_h_a_to_b_ev": -0.378, "delta_g_a_to_b_ev": -0.432}
{"tautomer_a": "C=C(O)NC1CC(=C(C)O)CO1", "tautomer_b": "CC(=O)NC1CC(C(C)=O)CO1", "delta_h_a_to_b_ev": -1.623, "delta_g_a_to_b_ev": -1.637}
{"tautomer_a": "C=C(O)C1COC(N=C(C)O)C1", "tautomer_b": "CC(=O)NC1CC(C(C)=O)CO1", "delta_h_a_to_b_ev": -0.820, "delta_g_a_to_b_ev": -0.917}
{"tautomer_a": "CC(=O)NC1CC(=C(C)O)CO1", "tautomer_b": "CC(=O)NC1CC(C(C)=O)CO1", "delta_h_a_to_b_ev": -0.533, "delta_g_a_to_b_ev": -0.550}
{"tautomer_a": "C=C(O)NC1CC(C(C)=O)CO1", "tautomer_b": "CC(=O)NC1CC(C(C)=O)CO1", "delta_h_a_to_b_ev": -1.052, "delta_g_a_to_b_ev": -1.100}